Vibrations, calculated (gas phase, harmonic)

CCNC(=O)[C@@H](CCN)C(C)(C)C, C10H22N2O

Harmonic vibrations (cm^-1): 40, 55, 68, 74, 109, 136, 171, 180, 219, 225, 238, 263, 286, 289, 308, 310, 332, 347, 383, 400, 417, 455, 461, 515, 526, 693, 730, 778, 815, 840, 885, 901, 920, 940, 951, 954, 964, 997, 1014, 1041, 1060, 1082, 1111, 1126, 1140, 1163, 1178, 1202, 1244, 1264, 1268, 1294, 1318, 1330, 1338, 1384, 1394, 1403, 1405, 1407, 1416, 1431, 1432, 1480, 1483, 1486, 1493, 1495, 1497, 1508, 1510, 1518, 1524, 1525, 1555, 1656, 1726, 2985, 3006, 3024, 3027, 3034, 3042, 3043, 3057, 3065, 3095, 3100, 3100, 3105, 3111, 3114, 3115, 3124, 3130, 3141, 3492, 3585, 3650
Zero-point energy: 838.7 kJ/mol
Entropy at 298.15 K (vibrations below 60 cm^-1 counted as 60): 525.0 J/(mol K)
Rotational constants (GHz): 1.011, 0.598, 0.451

CC(=O)[C@@H]1CCNC[C@@H]1C=O, C8H13NO2

Harmonic vibrations (cm^-1): 60, 112, 129, 156, 166, 180, 226, 290, 323, 365, 400, 444, 498, 525, 573, 622, 696, 767, 826, 839, 896, 918, 945, 948, 1000, 1012, 1036, 1068, 1079, 1126, 1157, 1184, 1206, 1232, 1243, 1265, 1285, 1330, 1337, 1352, 1375, 1390, 1400, 1416, 1429, 1469, 1485, 1487, 1496, 1505, 1513, 1760, 1778, 2928, 2935, 2956, 3002, 3046, 3046, 3057, 3073, 3091, 3112, 3122, 3165, 3544
Zero-point energy: 540.7 kJ/mol
Entropy at 298.15 K (vibrations below 60 cm^-1 counted as 60): 423.0 J/(mol K)
Rotational constants (GHz): 1.744, 0.926, 0.801

C[Si](C)(C)[C@@H]1O[C@@H]1F, C5H11FOSi

Harmonic vibrations (cm^-1): 22, 108, 134, 151, 163, 169, 177, 198, 216, 235, 323, 484, 539, 622, 675, 682, 708, 713, 761, 774, 797, 868, 871, 877, 939, 1050, 1154, 1158, 1275, 1290, 1292, 1299, 1352, 1432, 1456, 1461, 1462, 1469, 1472, 1479, 3028, 3029, 3036, 3096, 3110, 3112, 3114, 3117, 3118, 3135, 3178
Zero-point energy: 397.0 kJ/mol
Entropy at 298.15 K (vibrations below 60 cm^-1 counted as 60): 427.3 J/(mol K)
Rotational constants (GHz): 2.387, 1.218, 1.119